## Calculated isomers (isolated molecules, 298.15 K, from a machine-learned potential, ±0.01 eV)

### C7H8F3NO

| isomer | ΔH relative to the lowest isomer listed (eV) |
| --- | --- |
| N/C=C/C=C/C=C\OC(F)(F)F | 0.000 |
| N/C=C/C=C/C=C/OC(F)(F)F | 0.028 |
| N/C=C/C=C\C=C/OC(F)(F)F | 0.046 |
| N/C=C/C=C\C=C\OC(F)(F)F | 0.063 |

### C7H13N7O3S

| isomer | ΔH relative to the lowest isomer listed (eV) |
| --- | --- |
| NN[C@@]1(C(=O)[C@H](C[C@@H](O)NO)c2nnns2)CN1 | 0.000 |
| NN[C@@]1(C(=O)[C@@H](C[C@H](O)NO)c2nnns2)CN1 | 0.089 |
| NN[C@@]1(C(=O)[C@H](C[C@H](O)NO)c2nnns2)CN1 | 0.160 |
| NN[C@@]1(C(=O)[C@@H](C[C@@H](O)NO)c2nnns2)CN1 | 0.174 |

### C12H13NS

| isomer | ΔH relative to the lowest isomer listed (eV) |
| --- | --- |
| CS[C@@H]1CC[C@H]1c1ccc(C#N)cc1 | 0.000 |
| CS[C@@H]1CC[C@@H]1c1ccc(C#N)cc1 | 0.035 |

### C8H11NOS

| isomer | ΔH relative to the lowest isomer listed (eV) |
| --- | --- |
| C=C[C@@H](CC#N)O/C=C\SC | 0.000 |
| C=C[C@@H](CC#N)O/C=C/SC | 0.046 |